Geometry, calculated (isolated molecules, Å, at the energy minimum)

**O=C[C@H](C[N+](=O)[O-])C1CCC1, C7H11NO3**

22
C7H11NO3
O 2.243 -1.146 2.144
C 1.200 -0.575 1.933
C 0.375 -0.753 0.684
C 1.046 -1.768 -0.221
N 0.139 -2.124 -1.353
O 0.537 -1.925 -2.489
O -0.950 -2.595 -1.061
C 0.161 0.603 0.020
C -0.898 0.747 -1.101
C -1.226 2.146 -0.537
C -0.599 1.702 0.801
H 0.793 0.143 2.665
H -0.602 -1.140 0.995
H 1.246 -2.696 0.308
H 1.960 -1.389 -0.664
H 1.120 0.994 -0.329
H -0.562 0.667 -2.131
H -1.724 0.053 -0.939
H -2.267 2.458 -0.530
H -0.625 2.915 -1.017
H -1.352 1.257 1.454
H -0.018 2.426 1.368

Rotational constants (GHz): 1.184, 1.015, 0.619

**CC(=O)/C=C/C=C\Cl, C6H7ClO**

15
C6H7ClO
C 1.304 -0.790 -1.881
C -0.173 -1.041 -1.706
O -0.809 -1.676 -2.527
C -0.858 -0.505 -0.512
C -0.251 0.207 0.454
C -0.957 0.717 1.608
C -0.411 1.426 2.603
Cl 1.256 1.856 2.665
H 1.628 -1.247 -2.810
H 1.510 0.280 -1.907
H 1.865 -1.214 -1.048
H -1.917 -0.726 -0.460
H 0.808 0.420 0.389
H -2.017 0.510 1.684
H -0.978 1.784 3.447

Rotational constants (GHz): 4.386, 0.652, 0.570

**CC(=O)/C=C\C=C\Cl, C6H7ClO**

15
C6H7ClO
C -1.809 1.121 1.868
C -0.682 0.846 0.906
O 0.212 1.653 0.730
C -0.749 -0.461 0.209
C 0.159 -0.948 -0.660
C 1.384 -0.308 -1.095
C 2.175 -0.934 -1.974
Cl 3.645 -0.259 -2.546
H -1.675 2.097 2.323
H -1.833 0.351 2.639
H -2.765 1.082 1.344
H -1.614 -1.071 0.435
H -0.037 -1.927 -1.084
H 1.639 0.664 -0.705
H 1.951 -1.906 -2.389

Rotational constants (GHz): 5.543, 0.611, 0.552

**COc1ccc(CC(=O)OC(=O)CC(C)C)cc1, C14H18O4**

36
C14H18O4
C -3.851 1.915 0.706
O -3.473 1.166 -0.433
C -2.166 1.219 -0.797
C -1.811 0.440 -1.901
C -0.499 0.418 -2.340
C 0.487 1.169 -1.693
C 1.933 1.041 -2.104
C 2.525 -0.147 -1.388
O 2.715 -1.230 -1.864
O 2.802 0.174 -0.092
C 3.020 -0.831 0.868
O 3.906 -0.660 1.645
C 2.015 -1.947 0.895
C 0.564 -1.457 0.947
C -0.374 -2.656 0.966
C 0.330 -0.561 2.156
C 0.119 1.948 -0.604
C -1.199 1.983 -0.150
H -3.689 2.983 0.550
H -3.300 1.590 1.591
H -4.910 1.727 0.850
H -2.578 -0.140 -2.394
H -0.230 -0.199 -3.187
H 2.490 1.935 -1.832
H 2.025 0.862 -3.172
H 2.247 -2.538 1.782
H 2.169 -2.568 0.014
H 0.356 -0.879 0.044
H -0.203 -3.265 1.855
H -0.226 -3.287 0.090
H -1.414 -2.328 0.977
H -0.706 -0.221 2.183
H 0.535 -1.103 3.081
H 0.968 0.323 2.134
H 0.871 2.526 -0.083
H -1.448 2.598 0.700

Rotational constants (GHz): 0.639, 0.294, 0.249

**O=C(Nc1cnnc2cccnc12)c1ccc2ccccc2c1, C18H12N4O**

35
C18H12N4O
O 1.713 1.465 -2.014
C 0.981 0.851 -1.263
N 0.944 1.075 0.093
C 1.710 1.971 0.809
C 2.754 2.744 0.335
N 3.461 3.597 1.120
N 3.189 3.745 2.383
C 2.171 3.016 2.922
C 1.871 3.176 4.294
C 0.849 2.439 4.827
C 0.132 1.549 3.991
N 0.382 1.375 2.713
C 1.398 2.109 2.182
C 0.043 -0.202 -1.752
C -0.339 -0.137 -3.115
C -1.189 -1.073 -3.636
C -1.683 -2.135 -2.836
C -2.557 -3.121 -3.353
C -3.000 -4.147 -2.558
C -2.589 -4.235 -1.210
C -1.748 -3.291 -0.681
C -1.280 -2.217 -1.479
C -0.414 -1.226 -0.957
H 0.222 0.635 0.646
H 3.058 2.706 -0.696
H 2.458 3.873 4.874
H 0.578 2.523 5.868
H -0.679 0.963 4.405
H 0.056 0.665 -3.719
H -1.491 -1.018 -4.674
H -2.866 -3.054 -4.387
H -3.666 -4.896 -2.963
H -2.941 -5.052 -0.596
H -1.429 -3.354 0.351
H -0.098 -1.319 0.075

Rotational constants (GHz): 0.605, 0.124, 0.105

**C[C@H](CCC(C)(C)C)S(C)(=O)=O, C9H20O2S**

32
C9H20O2S
C 2.096 1.432 0.962
C 0.599 1.618 0.764
C -0.078 0.501 -0.028
C -0.050 -0.825 0.724
C -0.811 -1.982 0.059
C -0.615 -3.226 0.923
C -0.261 -2.258 -1.339
C -2.305 -1.675 -0.029
S 0.235 3.224 0.060
C 0.957 3.205 -1.555
O 0.932 4.213 0.833
O -1.188 3.320 -0.103
H 2.279 0.569 1.598
H 2.536 2.307 1.435
H 2.598 1.253 0.010
H 0.108 1.721 1.737
H -1.107 0.798 -0.231
H 0.429 0.389 -0.990
H 0.987 -1.143 0.864
H -0.467 -0.671 1.725
H -1.141 -4.080 0.495
H 0.443 -3.485 1.000
H -0.998 -3.065 1.931
H -0.739 -3.141 -1.766
H -0.445 -1.425 -2.017
H 0.815 -2.441 -1.306
H -2.715 -1.455 0.958
H -2.510 -0.824 -0.678
H -2.842 -2.534 -0.432
H 0.742 4.187 -1.970
H 0.488 2.432 -2.157
H 2.030 3.060 -1.475

Rotational constants (GHz): 1.633, 0.367, 0.350